Distorted molecules, computed forces (hartree/bohr, ±0.00018) and positions (bohr). Atoms in the order of the SMILES, hydrogens last

## [SiH3][C@@H]1C=COC1

Energy above the relaxed shape: 0.2933 hartree

atom Fx Fy Fz x y z
Si1 -0.0631 -0.0180 -0.0042 2.941 1.947 0.816
C2 0.1251 -0.0310 -0.0592 -0.269 -0.166 1.404
C3 -0.4954 0.7265 -0.2732 0.589 -2.721 -0.238
C4 0.0189 -0.0092 -0.0066 -1.215 -2.505 -2.243
O5 0.0425 -0.1030 -0.0211 -2.853 -0.232 -2.277
C6 -0.0026 0.1596 -0.0109 -2.512 0.582 0.114
H7 0.0050 -0.0035 -0.0178 2.991 2.825 -1.749
H8 0.0244 -0.0138 0.0061 4.966 0.458 1.676
H9 0.0014 0.0221 0.0203 2.647 4.233 2.158
H10 -0.0117 -0.0142 0.0414 -0.260 -0.250 3.350
H11 0.3943 -0.6755 0.2381 1.223 -3.848 0.161
H12 0.0118 0.0210 0.0389 -1.579 -3.688 -4.051
H13 0.0021 -0.0418 0.0290 -2.443 2.879 -0.463
H14 -0.0527 -0.0192 0.0193 -3.982 0.657 1.379

## C=C(C)CC(C)(OC)OC

Energy above the relaxed shape: 0.0277 hartree

atom Fx Fy Fz x y z
C1 0.0002 0.0003 0.0000 5.064 -1.770 -2.149
C2 -0.0005 0.0005 0.0006 2.831 -2.172 -1.045
C3 0.0010 0.0002 0.0000 1.207 -4.384 -1.762
C4 0.0120 0.0056 0.0024 1.897 -0.435 1.001
C5 0.1035 0.0554 0.0203 -0.394 1.203 0.311
C6 0.0105 0.0078 -0.0030 0.030 2.688 -2.100
O7 -0.1643 -0.1113 -0.0160 -2.359 -0.032 -0.078
C8 0.0261 0.0196 -0.0053 -3.492 -1.683 1.921
O9 0.0069 0.0168 0.0148 -0.689 2.783 2.446
C10 0.0031 -0.0019 0.0005 -2.657 4.588 2.272
H11 0.0001 -0.0002 -0.0005 5.768 -3.020 -3.605
H12 -0.0002 -0.0004 0.0000 6.242 -0.186 -1.616
H13 -0.0005 0.0000 -0.0005 -0.643 -3.758 -2.410
H14 -0.0003 0.0000 0.0001 2.096 -5.498 -3.245
H15 -0.0001 -0.0003 0.0003 0.900 -5.610 -0.131
H16 -0.0005 0.0001 0.0002 1.417 -1.509 2.696
H17 0.0018 -0.0017 0.0008 3.395 0.874 1.529
H18 0.0007 0.0013 -0.0015 1.654 3.930 -1.879
H19 -0.0003 -0.0003 0.0008 -1.635 3.803 -2.555
H20 0.0001 -0.0001 0.0004 0.389 1.395 -3.655
H21 -0.0004 -0.0017 -0.0006 -3.510 -0.603 3.675
H22 -0.0002 0.0022 -0.0021 -2.341 -3.373 2.185
H23 0.0033 0.0076 -0.0111 -5.406 -2.255 1.449
H24 -0.0005 0.0000 -0.0003 -2.953 5.303 4.174
H25 -0.0004 0.0003 -0.0001 -2.137 6.158 1.041
H26 -0.0010 0.0003 -0.0002 -4.400 3.735 1.578

## C=C[SiH2]OCCF

Energy above the relaxed shape: 0.0239 hartree

atom Fx Fy Fz x y z
C1 0.0671 -0.0626 0.0559 -4.865 0.141 -0.505
C2 -0.0364 0.0543 -0.0760 -3.157 -1.578 0.662
Si3 -0.0184 0.0024 -0.0152 -0.280 -2.687 -0.993
O4 0.0170 -0.0316 -0.0093 2.164 -1.830 0.607
C5 -0.0117 0.0647 -0.0039 2.577 0.464 1.610
C6 0.0411 -0.0164 0.0356 3.259 2.524 -0.366
F7 -0.0197 0.0058 -0.0186 1.310 3.006 -1.900
H8 0.0043 0.0189 -0.0378 -4.245 1.015 -2.128
H9 -0.0236 0.0069 0.0080 -6.464 0.763 0.479
H10 -0.0129 -0.0210 0.0469 -3.777 -2.323 2.328
H11 0.0010 -0.0080 0.0120 -0.347 -1.561 -3.631
H12 -0.0022 -0.0012 -0.0037 -0.050 -5.452 -0.983
H13 -0.0013 0.0005 0.0022 0.898 1.149 2.607
H14 0.0167 -0.0068 0.0129 4.084 0.471 2.936
H15 -0.0106 0.0028 -0.0053 4.928 1.813 -1.402
H16 -0.0104 -0.0089 -0.0035 3.915 4.277 0.593

## COCC[C@@H](Cl)C(F)(F)F

Energy above the relaxed shape: 0.0310 hartree

atom Fx Fy Fz x y z
C1 0.0117 0.0590 -0.1028 -0.785 3.217 4.462
O2 -0.0005 -0.0074 0.0371 0.075 1.441 2.612
C3 0.0018 -0.0054 -0.0526 -0.117 2.326 0.213
C4 -0.0520 0.0201 0.0588 0.992 0.193 -1.680
C5 0.0073 0.0363 0.0160 -0.457 -2.304 -1.285
Cl6 -0.0175 -0.0032 -0.0079 -3.581 -1.882 -2.202
C7 -0.0597 0.0053 -0.0338 0.821 -4.357 -2.691
F8 0.0509 -0.0140 0.0102 3.045 -4.656 -1.835
F9 0.0091 -0.0045 0.0129 0.881 -3.820 -5.213
F10 0.0053 -0.0132 0.0004 -0.508 -6.481 -2.470
H11 0.0173 -0.0343 0.0833 -0.536 2.467 6.140
H12 -0.0149 -0.0346 0.0097 0.256 5.147 4.178
H13 -0.0145 0.0040 -0.0004 -2.752 3.570 4.135
H14 0.0052 -0.0006 -0.0031 0.971 4.074 -0.002
H15 0.0116 -0.0103 0.0055 -2.093 2.867 -0.348
H16 0.0369 -0.0037 0.0084 2.873 -0.095 -1.205
H17 -0.0038 0.0064 -0.0342 0.824 0.904 -3.506
H18 0.0057 0.0000 -0.0074 -0.527 -2.778 0.735

## O=C(O)C[C@@H]1CC[C@H](C(F)F)C1=O

Energy above the relaxed shape: 0.2259 hartree

atom Fx Fy Fz x y z
O1 -0.0037 0.0133 0.0216 -4.557 3.442 2.768
C2 0.0521 -0.0312 -0.0623 -5.287 1.527 1.838
O3 0.0131 -0.0567 -0.0209 -7.625 1.005 1.232
C4 -0.0796 -0.0022 0.1006 -3.342 -0.530 0.639
C5 0.0432 -0.0531 -0.1984 -0.879 0.381 1.445
C6 0.0228 0.0085 0.0426 0.184 2.243 -0.742
C7 -0.0631 0.0210 -0.1021 3.189 1.835 -0.474
C8 0.1723 0.0266 0.0012 3.214 -0.957 -0.159
C9 -0.1630 -0.1955 0.0388 4.027 -2.198 -2.482
F10 0.0113 0.0215 0.0145 2.189 -2.058 -4.430
F11 0.1882 0.0833 -0.0824 6.082 -2.203 -3.396
C12 -0.1309 -0.1367 0.0390 1.034 -1.826 0.954
O13 0.0487 0.1123 -0.0170 0.317 -4.211 1.339
H14 -0.0480 0.0550 0.0267 -8.580 2.261 1.885
H15 0.0125 0.0153 -0.0071 -3.942 -2.281 1.730
H16 0.0032 0.0084 -0.0323 -3.784 -1.125 -1.198
H17 0.0092 0.0434 0.1288 -0.527 0.426 3.215
H18 -0.0077 0.0128 0.0447 -0.234 1.607 -2.807
H19 0.0052 -0.0059 -0.0263 -0.456 4.118 -0.036
H20 0.0267 0.0424 0.0568 3.931 2.616 1.072
H21 -0.0109 -0.0273 0.0475 4.071 2.708 -2.380
H22 -0.0550 0.0005 -0.0300 5.166 -1.346 1.193
H23 -0.0467 0.0443 0.0162 4.207 -4.545 -2.136

## C#C[C@@H](/C=C/C(C)=O)OC=C

Energy above the relaxed shape: 0.0590 hartree

atom Fx Fy Fz x y z
C1 -0.1092 -0.0967 -0.0916 -2.954 -1.904 -4.240
C2 0.0321 0.0361 0.0375 -1.677 -0.677 -2.966
C3 0.0276 0.0309 0.0467 -0.125 0.847 -1.490
C4 -0.0042 -0.0077 -0.0112 0.108 0.036 1.272
C5 -0.0022 -0.0022 0.0097 -1.284 -1.788 2.302
C6 -0.0655 -0.0805 0.0765 -1.098 -2.507 4.953
C7 0.0225 -0.0352 -0.1077 0.713 -1.279 6.890
O8 0.0703 0.0807 -0.0492 -2.661 -4.295 5.854
O9 0.0155 -0.0429 0.0546 2.351 0.920 -2.440
C10 0.0160 0.0645 -0.0733 2.863 2.148 -4.456
C11 -0.0347 -0.0294 0.0232 1.259 3.589 -5.843
H12 0.0409 0.0320 0.0276 -4.400 -3.120 -5.356
H13 -0.0071 0.0047 -0.0045 -0.774 2.798 -1.409
H14 0.0070 0.0085 -0.0049 1.448 0.967 2.478
H15 -0.0039 -0.0042 -0.0072 -2.712 -2.805 1.295
H16 -0.0131 0.0058 0.0151 2.622 -1.556 5.984
H17 -0.0075 -0.0256 0.0552 0.639 -2.139 8.585
H18 -0.0074 0.0557 0.0097 0.305 0.600 6.812
H19 -0.0172 -0.0081 0.0086 4.907 2.229 -4.949
H20 0.0319 0.0067 -0.0063 -0.855 3.444 -5.478
H21 0.0083 0.0071 -0.0085 1.821 4.504 -7.532

## O=CC(=O)[C@@H]1CO1

Energy above the relaxed shape: 0.0059 hartree

atom Fx Fy Fz x y z
O1 -0.0009 -0.0002 -0.0008 1.653 -0.174 -4.532
C2 0.0007 0.0000 0.0016 2.836 0.106 -2.609
C3 0.0001 0.0004 0.0003 1.640 -0.109 0.000
O4 0.0007 0.0002 0.0005 2.941 0.264 1.838
C5 0.0334 0.0249 0.0619 -1.111 -0.724 0.122
C6 0.0002 -0.0003 0.0003 -2.635 0.593 2.039
O7 -0.0006 -0.0003 0.0011 -1.894 -1.954 2.381
H8 -0.0001 0.0000 -0.0001 4.869 0.549 -2.565
H9 -0.0337 -0.0249 -0.0648 -1.915 -1.321 -1.465
H10 0.0002 0.0001 0.0001 -1.690 1.931 3.262
H11 0.0000 0.0000 -0.0001 -4.624 0.889 1.670

## CN(C)[C@@H]1COC(=O)[C@H]1OC(F)(F)F

Energy above the relaxed shape: 0.2303 hartree

atom Fx Fy Fz x y z
C1 -0.0529 0.1452 -0.0992 1.598 -3.851 0.539
N2 0.0321 -0.0298 -0.0157 1.819 -0.969 1.637
C3 -0.0568 -0.1377 -0.1394 4.643 -0.526 2.045
C4 0.0542 0.0414 0.0035 0.829 0.841 -0.226
C5 -0.0699 -0.0859 0.0164 1.501 3.852 1.034
O6 0.0240 -0.0640 0.0126 -0.656 5.402 0.230
C7 -0.1638 0.2053 -0.1108 -2.302 3.672 -0.641
O8 0.1087 -0.0967 0.0761 -4.316 4.990 -1.956
C9 0.0446 -0.0521 0.1082 -2.022 1.042 -0.529
O10 -0.0121 0.0023 -0.0188 -2.763 -0.446 -2.437
C11 0.0777 -0.1065 -0.1199 -5.068 -1.437 -2.054
F12 0.0003 -0.0047 -0.0225 -5.551 -2.546 -4.324
F13 -0.1090 0.1062 0.0558 -6.790 -0.047 -1.705
F14 0.0031 -0.0209 0.0588 -5.015 -3.389 -0.596
H15 0.0121 -0.0280 0.0043 -0.477 -3.682 0.294
H16 -0.0058 -0.0144 0.0559 2.325 -3.692 -1.640
H17 0.0288 -0.0496 0.0450 2.263 -5.182 1.688
H18 0.0121 -0.0229 0.0216 5.220 -2.130 3.036
H19 -0.0147 0.0155 0.0385 5.640 -0.802 0.044
H20 0.0343 0.1334 0.0695 5.116 0.946 2.904
H21 -0.0202 -0.0029 0.0420 1.796 0.779 -2.284
H22 0.0518 0.0286 -0.0216 3.164 4.459 0.334
H23 -0.0012 0.0172 -0.0136 1.499 3.371 3.085
H24 0.0228 0.0209 -0.0466 -2.929 0.292 1.509